Tautomers (calculated, isolated molecules, 298.15 K, ±1.5 to 4 kJ/mol)

tautomer A	tautomer B	ΔH (A to B) (kJ/mol)	ΔG (A to B) (kJ/mol)	B at equilibrium (%)
C#Cc1c(C(=O)Nc2ccc3[nH]cnc3c2)ccn1C(F)(F)F	C#Cc1c(C(=O)Nc2ccc3nc[nH]c3c2)ccn1C(F)(F)F	-6	-5	89
C#Cc1c(C(O)=Nc2ccc3nc[nH]c3c2)ccn1C(F)(F)F	C#Cc1c(C(=O)Nc2ccc3nc[nH]c3c2)ccn1C(F)(F)F	-57	-57	>99
C#Cc1c(C(O)=Nc2ccc3[nH]cnc3c2)ccn1C(F)(F)F	C#Cc1c(C(=O)Nc2ccc3nc[nH]c3c2)ccn1C(F)(F)F	-58	-58	>99
C#CC1=C(C)C(=NC(=O)O)C=CC1=C(O)OC(=O)OC	C#Cc1c(C(=O)OC(=O)OC)ccc(NC(=O)O)c1C	-140	-139	>99
C#Cc1c(C(=O)OC(=O)OC)ccc(N=C(O)O)c1C	C#Cc1c(C(=O)OC(=O)OC)ccc(NC(=O)O)c1C	-73	-70	>99
C#CC1=C(C)C(=NC(=O)O)C=CC1C(=O)OC(=O)OC	C#Cc1c(C(=O)OC(=O)OC)ccc(NC(=O)O)c1C	-128	-124	>99
C#Cc1c(F)ncc(NC(=C)O)c1C	C#Cc1c(F)ncc(NC(C)=O)c1C	-95	-97	>99
C#Cc1c(F)ncc(N=C(C)O)c1C	C#Cc1c(F)ncc(NC(C)=O)c1C	-34	-34	>99
C#Cc1c(N=CO)c(F)cc(F)c1C(=NOB(O)O)C(F)(F)F	C#Cc1c(NC=O)c(F)cc(F)c1C(=NOB(O)O)C(F)(F)F	-45	-46	>99
C#Cc1c(Oc2nn[nH]n2)ccc2[nH]nc(C)c12	C#Cc1c(Oc2nnn[nH]2)ccc2n[nH]c(C)c12	20	19	<1
C#Cc1c(Oc2nn[nH]n2)ccc2n[nH]c(C)c12	C#Cc1c(Oc2nnn[nH]2)ccc2n[nH]c(C)c12	3	3	22
C#Cc1c(Oc2nnn[nH]2)ccc2[nH]nc(C)c12	C#Cc1c(Oc2nnn[nH]2)ccc2n[nH]c(C)c12	16	16	<1
C#Cc1c(S(C)(=O)=O)coc1N=C(O)CC(C)(C)C	C#Cc1c(S(C)(=O)=O)coc1NC(=O)CC(C)(C)C	-23	-26	>99
C#CC1C(S(C)(=O)=O)=COC1=NC(O)=CC(C)(C)C	C#Cc1c(S(C)(=O)=O)coc1NC(=O)CC(C)(C)C	-135	-135	>99
C#CC1C(S(C)(=O)=O)=COC1=NC(=O)CC(C)(C)C	C#Cc1c(S(C)(=O)=O)coc1NC(=O)CC(C)(C)C	-63	-63	>99
C#Cc1c(S(C)(=O)=O)coc1NC(O)=CC(C)(C)C	C#Cc1c(S(C)(=O)=O)coc1NC(=O)CC(C)(C)C	-101	-99	>99
C#CC1=CNC(=N)C1	C#Cc1c[nH]c(N)c1	-26	-27	>99
C#CC1=CN=C(N)C1	C#Cc1c[nH]c(N)c1	-17	-20	>99
C#Cc1cc(Br)c(=O)c2n[nH]c(C=O)c(Br)c1-2	C#Cc1cc(Br)c(O)c2nnc(C=O)c(Br)c12	-49	-48	>99
C#Cc1cc(Br)cc(OC(C)=C(N)O)c1	C#Cc1cc(Br)cc(OC(C)C(N)=O)c1	-100	-99	>99
C#Cc1cc(Br)cc(OC(C)C(=N)O)c1	C#Cc1cc(Br)cc(OC(C)C(N)=O)c1	-52	-53	>99
C#CC1=CC(=C(O)OC)c2ncnnc2C1=NC	C#Cc1cc(C(=O)OC)c2ncnnc2c1NC	-96	-100	>99
C#Cc1cc(C(=O)OC)c2nc[nH]nc-2c1=NC	C#Cc1cc(C(=O)OC)c2ncnnc2c1NC	-93	-94	>99
C#Cc1cc(C(=O)OC)c2[nH]cnnc-2c1=NC	C#Cc1cc(C(=O)OC)c2ncnnc2c1NC	-66	-70	>99
C#CC1=CC(C(=O)OC)c2ncnnc2C1=NC	C#Cc1cc(C(=O)OC)c2ncnnc2c1NC	-98	-98	>99
C#CC1C=C(C(C)c2cnon2)C=CC1=S	C#Cc1cc(C(C)c2cnon2)ccc1S	-136	-136	>99
C#Cc1cc(C(CCO)Sc2nc(=NO)[nH][nH]2)nc(C)c1[N+](=O)[O-]	C#Cc1cc(C(CCO)Sc2nnc(NO)[nH]2)nc(C)c1[N+](=O)[O-]	-39	-42	>99
C#CC1=C([N+](=O)[O-])C(=C)NC(C(CCO)Sc2n[nH]c(NO)n2)=C1	C#Cc1cc(C(CCO)Sc2nnc(NO)[nH]2)nc(C)c1[N+](=O)[O-]	-80	-79	>99
C#Cc1cc(C(CCO)Sc2n[nH]c(NO)n2)nc(C)c1[N+](=O)[O-]	C#Cc1cc(C(CCO)Sc2nnc(NO)[nH]2)nc(C)c1[N+](=O)[O-]	12	13	<1
C#Cc1cc(C(CCO)Sc2nc(NO)n[nH]2)nc(C)c1[N+](=O)[O-]	C#Cc1cc(C(CCO)Sc2nnc(NO)[nH]2)nc(C)c1[N+](=O)[O-]	10	9	3